Bond lengths and angles of CS[C@H]1OCC[C@H](OCc2nnns2)[C@@H]1C(C)=O, calculated (gas phase, atoms numbered as in the SMILES, hydrogens last):

bond	length (Å)
C1-S2	1.800
S2-C3	1.822
C3-O4	1.406
O4-C5	1.424
C5-C6	1.516
C6-C7	1.515
C7-O8	1.420
O8-C9	1.414
C9-C10	1.489
C10:N11	1.307
N11:N12	1.359
N12:N13	1.277
N13:S14	1.678
C7-C15	1.542
C15-C16	1.528
C16-C17	1.505
C16=O18	1.213
C15-C3	1.537
S14:C10	1.694
C1-H19	1.087
C1-H20	1.086
C1-H21	1.088
C3-H22	1.091
C5-H23	1.093
C5-H24	1.086
C6-H25	1.090
C6-H26	1.089
C7-H27	1.096
C9-H28	1.093
C9-H29	1.093
C15-H30	1.090
C17-H31	1.087
C17-H32	1.086
C17-H33	1.092

angle	value (degrees)
C1-S2-C3	98.1
S2-C3-O4	113.3
S2-C3-C15	107.8
O4-C3-C15	113.7
C3-O4-C5	113.8
O4-C5-C6	110.7
C5-C6-C7	110.3
C6-C7-O8	106.8
C6-C7-C15	112.7
O8-C7-C15	111.0
C7-O8-C9	113.8
O8-C9-C10	107.4
C9-C10-N11	123.5
C9-C10-S14	124.5